Reaction enthalpies from bond strengths, calculated (gas phase, 298.15 K, bond dissociation enthalpies in kJ/mol, from a machine-learned potential, ±2 kJ/mol)

NCCC=CC1CC1 + chlorine, ClCl → hydrogen chloride, Cl + NCC(Cl)C=CC1CC1; broken H-C in NCCC=CC1CC1 358.1, Cl-Cl in chlorine, ClCl 242.0; formed H-Cl in hydrogen chloride, Cl 431.1, C-Cl in NCC(Cl)C=CC1CC1 299.0; ΔH 600.1 - 730.1 = -130.0 kJ/mol

C=CC(CC(C=C)C(C)C)C(=O)O + chloromethane, CCl → C=CC(CC)C(=O)O + C=CC(Cl)C(C)C; broken C-C in C=CC(CC(C=C)C(C)C)C(=O)O 315.2, C-Cl in chloromethane, CCl 349.7; formed C-C in C=CC(CC)C(=O)O 380.0, C-Cl in C=CC(Cl)C(C)C 297.4; ΔH 664.9 - 677.4 = -12.5 kJ/mol

CC(C)(C)CSCC=O + ammonia, N → NCSCC=O + isobutane, CC(C)C; broken C-C in CC(C)(C)CSCC=O 337.5, N-H in ammonia, N 448.6; formed C-N in NCSCC=O 340.8, C-H in isobutane, CC(C)C 404.9; ΔH 786.1 - 745.7 = 40.4 kJ/mol

C1=NC1C1CCC1 + chlorine, ClCl → ClC1(C2CCC2)C=N1 + hydrogen chloride, Cl; broken C-H in C1=NC1C1CCC1 422.2, Cl-Cl in chlorine, ClCl 242.0; formed C-Cl in ClC1(C2CCC2)C=N1 370.9, H-Cl in hydrogen chloride, Cl 431.1; ΔH 664.2 - 802.0 = -137.8 kJ/mol

O=C(CBr)Nc1cccc(-c2ccccc2)c1 + methane, C → bromomethane, CBr + CC(=O)Nc1cccc(-c2ccccc2)c1; broken Br-C in O=C(CBr)Nc1cccc(-c2ccccc2)c1 275.5, C-H in methane, C 438.0; formed Br-C in bromomethane, CBr 293.5, C-H in CC(=O)Nc1cccc(-c2ccccc2)c1 409.4; ΔH 713.5 - 702.9 = 10.6 kJ/mol